**Conformers, calculated (isolated molecules, atoms numbered as in the SMILES, hydrogens last, ±0.004 eV)**

**CC(=O)/N=C/C=C/OC(C)=O**

conformer	shape	ΔE (eV)
1	C1-C2-N4-C5 145°; N4-C5-C6-C7 179°; C6-C7-O8-C9 -179°; C7-O8-C9-C10 -180°	0.000
2	C1-C2-N4-C5 -179°; N4-C5-C6-C7 -180°; C6-C7-O8-C9 -180°; C7-O8-C9-C10 180°	0.029
3	C1-C2-N4-C5 -180°; N4-C5-C6-C7 0°; C6-C7-O8-C9 -180°; C7-O8-C9-C10 -180°	0.137
4	C1-C2-N4-C5 142°; N4-C5-C6-C7 180°; C6-C7-O8-C9 2°; C7-O8-C9-C10 180°	0.145
5	C1-C2-N4-C5 178°; N4-C5-C6-C7 -180°; C6-C7-O8-C9 0°; C7-O8-C9-C10 -180°	0.175

**CC(=O)/N=C/C=C\OC(C)=O**

conformer	shape	ΔE (eV)
1	C1-C2-N4-C5 141°; N4-C5-C6-C7 179°; C6-C7-O8-C9 178°; C7-O8-C9-C10 -180°	0.000
2	C1-C2-N4-C5 180°; N4-C5-C6-C7 -180°; C6-C7-O8-C9 -180°; C7-O8-C9-C10 -180°	0.036
3	C1-C2-N4-C5 140°; N4-C5-C6-C7 -2°; C6-C7-O8-C9 -180°; C7-O8-C9-C10 -179°	0.159
4	C1-C2-N4-C5 136°; N4-C5-C6-C7 178°; C6-C7-O8-C9 159°; C7-O8-C9-C10 -7°	0.306